Isomers, calculated (gas phase, 298.15 K)

C9H8 (±0.018 eV)

isomer,ΔH relative to the lowest isomer listed (eV)
C#Cc1ccccc1C,0.000
C=C=Cc1ccccc1,0.031
C#Cc1cccc(C)c1,0.034
C#CCC#CCC#CC,3.725

C10H13NO3S (±0.03 eV)

isomer,ΔH relative to the lowest isomer listed (eV)
CSCOC(=O)OCc1ccc(N)cc1,0.000
CCc1cccc(S(=O)(=O)NCC=O)c1,0.775
CC(=O)O[C@@H](C[S@@](C)=O)c1ccncc1,0.800

C7H10FOP (±0.009 eV)

isomer,ΔH relative to the lowest isomer listed (eV)
C=C/C=C(/C(=O)F)P(C)C,0.000
C=C/C=C(\C(=O)F)P(C)C,0.089

C6H6O2 (±0.016 eV)

isomer,ΔH relative to the lowest isomer listed (eV)
C#C/C=C(\C)C(=O)O,0.000
C=CC=C(C=O)C=O,0.076
c1coc([C@@H]2CO2)c1,0.531

C5H11FO2 (±0.016 eV)

isomer,ΔH relative to the lowest isomer listed (eV)
OCC[C@@H](O)CCF,0.000
OCCC[C@@H](O)CF,0.030
CC[C@@](O)(CF)OC,0.093
COC[C@@H](O)CCF,0.435

C15H16O (±0.03 eV)

isomer,ΔH relative to the lowest isomer listed (eV)
c1ccc2c(CCC3COC3)cccc2c1,0.000
CCc1cc(C2CC2)c(-c2ccccc2)o1,0.222
C=C/C=C(/C(=C)C)C(=O)c1ccc(C)cc1,0.393
C=C/C=C(/C(=O)C1CC1)c1ccc(C)cc1,0.717
Cc1ccc(/C=C/C=C\C=C\[C@@H]2CO2)cc1,1.498
CC#C/C=C(\c1ccc(OC)cc1)C1CC1,2.324
C#CCC(=C)CO/C=C/Cc1ccccc1,2.399
C#CC[C@@H](C=C)OC/C=C/c1ccccc1,2.403

C5H8O2S (±0.008 eV)

isomer,ΔH relative to the lowest isomer listed (eV)
C1O[C@@H]2CCS[C@@H]2O1,0.000
C1O[C@@H]2SCC[C@H]2O1,0.819

C5H8BN3O2 (±0.02 eV)

isomer,ΔH relative to the lowest isomer listed (eV)
OB(O)N1CCc2[nH]cnc21,0.000
CCc1ncnc(B(O)O)n1,0.286
CNc1cncnc1B(O)O,0.553
CNc1cnnc(B(O)O)c1,1.401